Reaction enthalpies from bond strengths, calculated (gas phase, 298.15 K, bond dissociation enthalpies in kJ/mol, ±2 kJ/mol)

CC(=O)CC(C)C(F)(F)F + hydrogen bromide (Br) -> CC(=O)CC(C)Br + fluoroform (FC(F)F); broken C-C in CC(=O)CC(C)C(F)(F)F 420.6, Br-H in hydrogen bromide (Br) 364.7; formed C-Br in CC(=O)CC(C)Br 297.0, C-H in fluoroform (FC(F)F) 446.1; ΔH 785.3 - 743.1 = 42.2 kJ/mol

CC(=O)CC(C)C1CC1 + bromine (BrBr) -> CC(=O)C(Br)C(C)C1CC1 + hydrogen bromide (Br); broken C-H in CC(=O)CC(C)C1CC1 387.0, Br-Br in bromine (BrBr) 192.5; formed C-Br in CC(=O)C(Br)C(C)C1CC1 258.6, H-Br in hydrogen bromide (Br) 364.7; ΔH 579.5 - 623.3 = -43.8 kJ/mol